# Calculated effects of one substituent (gas phase, 298.15 K, machine-learned potential, ±2 kJ/mol)

## Bond dissociation enthalpy

substituent: molecule; product; bond dissociation enthalpy (kJ/mol)
phenyl: O=C(O)CCCc1ccccc1; [CH2]CC(=O)O + [CH2]c1ccccc1; 326.7
dimethylamino: CN(C)CCCC(=O)O; [CH2]N(C)C + [CH2]CC(=O)O; 344.7
methylthio: CSCCCC(=O)O; [CH2]SC + [CH2]CC(=O)O; 345.2
formyl: O=CCCCC(=O)O; [CH2]C=O + [CH2]CC(=O)O; 349.9
cyano: N#CCCCC(=O)O; [CH2]C#N + [CH2]CC(=O)O; 352.0
acetyl: CC(=O)CCCC(=O)O; [CH2]C(C)=O + [CH2]CC(=O)O; 355.9
methoxycarbonyl: COC(=O)CCCC(=O)O; [CH2]C(=O)OC + [CH2]CC(=O)O; 361.2
carbamoyl: NC(=O)CCCC(=O)O; [CH2]C(N)=O + [CH2]CC(=O)O; 366.5
carboxymethyl: O=C(O)CCCCC(=O)O; [CH2]CC(=O)O + [CH2]CC(=O)O; 371.3
ethyl: CCCCCC(=O)O; [CH2]CC + [CH2]CC(=O)O; 373.0
allyl: C=CCCCCC(=O)O; [CH2]CC=C + [CH2]CC(=O)O; 374.9
H: CCCC(=O)O; [CH3] + [CH2]CC(=O)O; 375.6
benzyl: O=C(O)CCCCc1ccccc1; [CH2]CC(=O)O + [CH2]Cc1ccccc1; 376.5
acetoxy: CC(=O)OCCCC(=O)O; [CH2]OC(C)=O + [CH2]CC(=O)O; 376.7
2-oxopropyl: CC(=O)CCCCC(=O)O; [CH2]CC(C)=O + [CH2]CC(=O)O; 378.4
bromo: O=C(O)CCCBr; [CH2]CC(=O)O + [CH2]Br; 379.3
fluoromethyl: O=C(O)CCCCF; [CH2]CC(=O)O + [CH2]CF; 379.7
methylsulfonyl: CS(=O)(=O)CCCC(=O)O; [CH2]S(C)(=O)=O + [CH2]CC(=O)O; 391.7

chloro: CCCCCCCl; CCCC[CH]CCl + [H]; 410.4
tert-butyl: CCCCCCC(C)(C)C; CCCC[CH]CC(C)(C)C + [H]; 411.6
dimethylamino: CCCCCCN(C)C; CCCC[CH]CN(C)C + [H]; 412.1
H: CCCCCC; C[CH]CCCC + [H]; 412.8
formyl: CCCCCCC=O; CCCC[CH]CC=O + [H]; 413.6
methyl: CCCCCCC; CC[CH]CCCC + [H]; 413.8
cyclopropyl: CCCCCCC1CC1; CCCC[CH]CC1CC1 + [H]; 414.4
acetamido: CCCCCCNC(C)=O; CCCC[CH]CNC(C)=O + [H]; 414.7
methoxycarbonyl: CCCCCCC(=O)OC; CCCC[CH]CC(=O)OC + [H]; 415.1
phenyl: CCCCCCc1ccccc1; CCCC[CH]Cc1ccccc1 + [H]; 415.1
vinyl: C=CCCCCCC; C=CC[CH]CCCC + [H]; 415.4
acetyl: CCCCCCC(C)=O; CCCC[CH]CC(C)=O + [H]; 415.8
nitro: CCCCCC[N+](=O)[O-]; CCCC[CH]C[N+](=O)[O-] + [H]; 416.2
methoxy: CCCCCCOC; CCCC[CH]COC + [H]; 416.4
carboxy: CCCCCCC(=O)O; CCCC[CH]CC(=O)O + [H]; 416.5
acetoxy: CCCCCCOC(C)=O; CCCC[CH]COC(C)=O + [H]; 417.5
trifluoromethyl: CCCCCCC(F)(F)F; CCCC[CH]CC(F)(F)F + [H]; 417.8
fluoro: CCCCCCF; CCCC[CH]CF + [H]; 417.9
ethynyl: C#CCCCCCC; C#CC[CH]CCCC + [H]; 418.2
cyano: CCCCCCC#N; CCCC[CH]CC#N + [H]; 420.0

## Deprotonation enthalpy

substituent: molecule; product; deprotonation enthalpy (kJ/mol)
carboxymethyl: O=CCC(CCC(=O)O)B(O)O; O=C[CH-]C(CCC(=O)O)B(O)O; 1430.9
acetoxy: CC(=O)OCC(CC=O)B(O)O; CC(=O)OCC([CH-]C=O)B(O)O; 1432.3
hydroxymethyl: O=CCC(CCO)B(O)O; O=C[CH-]C(CCO)B(O)O; 1432.8
dimethylphosphino: CP(C)CC(CC=O)B(O)O; CP(C)CC([CH-]C=O)B(O)O; 1449.9
H: CC(CC=O)B(O)O; CC([CH-]C=O)B(O)O; 1451.6
vinyl: C=CCC(CC=O)B(O)O; C=CCC([CH-]C=O)B(O)O; 1489.6